Calculated conformers (gas phase, atoms numbered as in the SMILES, hydrogens last, from a machine-learned potential, ±0.4 kJ/mol):

**CN(C)[C@@]12CCCCS[C@@H](C(F)(F)F)[C@]13CCCC[C@@H]3O2**

conformer  shape                                   ΔE (kJ/mol)
1          C1-N2-C4-C5 25°; S9-C10-C11-F12 -178°   0.00
2          C1-N2-C4-C5 28°; S9-C10-C11-F12 60°     2.18
3          C1-N2-C4-C5 -39°; S9-C10-C11-F12 -178°  11.95
4          C1-N2-C4-C5 180°; S9-C10-C11-F12 57°    14.25

**CN(C)[C@@]12CCCO[C@@H]1[C@](C=O)(C(=O)[C@H]1CC[C@H](N)CC1)C2**

conformer  shape                                                                                                    ΔE (kJ/mol)
1          C1-N2-C4-C5 74°; C9-C10-C11-O12 140°; C9-C10-C13-O14 -114°; C10-C13-C15-C16 101°; C17-C18-N19-H43 179°   0.00
2          C1-N2-C4-C5 -73°; C9-C10-C11-O12 -46°; C9-C10-C13-O14 58°; C10-C13-C15-C16 96°; C17-C18-N19-H43 179°     6.44
3          C1-N2-C4-C5 168°; C9-C10-C11-O12 -28°; C9-C10-C13-O14 -107°; C10-C13-C15-C16 102°; C17-C18-N19-H43 62°   7.83
4          C1-N2-C4-C5 166°; C9-C10-C11-O12 120°; C9-C10-C13-O14 -106°; C10-C13-C15-C16 101°; C17-C18-N19-H43 179°  10.57
5          C1-N2-C4-C5 70°; C9-C10-C11-O12 153°; C9-C10-C13-O14 -133°; C10-C13-C15-C16 50°; C17-C18-N19-H43 180°    14.18

**CN(C)[C@@]12CCCO[C@H]1[C@@](C=O)(C(=O)[C@H]1CC[C@@H](N)CC1)C2**

conformer  shape                                                                                                  ΔE (kJ/mol)
1          C1-N2-C4-C5 70°; C9-C10-C11-O12 -1°; C9-C10-C13-O14 147°; C10-C13-C15-C16 162°; C17-C18-N19-H43 -177°  0.00
2          C1-N2-C4-C5 -55°; C9-C10-C11-O12 -3°; C9-C10-C13-O14 148°; C10-C13-C15-C16 168°; C17-C18-N19-H43 58°   1.47
3          C1-N2-C4-C5 -55°; C9-C10-C11-O12 -1°; C9-C10-C13-O14 150°; C10-C13-C15-C16 167°; C17-C18-N19-H43 175°  5.68
4          C1-N2-C4-C5 78°; C9-C10-C11-O12 2°; C9-C10-C13-O14 142°; C10-C13-C15-C16 166°; C17-C18-N19-H43 -59°    9.88
5          C1-N2-C4-C5 78°; C9-C10-C11-O12 4°; C9-C10-C13-O14 144°; C10-C13-C15-C16 174°; C17-C18-N19-H43 -180°   13.07